Torsional energies, calculated (isolated molecules, the rest relaxed at each angle, atoms numbered as in the SMILES, hydrogens last, ±0.4 kJ/mol):

**COC[SiH3]**

C1-O2-C3-Si4 angle (degrees): relative energy (kJ/mol)
0: 21.1
30: 14.8
60: 8.2
90: 7.4
120: 10.1
150: 4.5
180: 0.0
210: 4.5
240: 10.1
270: 7.4
300: 8.2
330: 14.8

**CC=C=C[N+](=O)[O-]**

C3-C4-N5-O6 angle (degrees): relative energy (kJ/mol)
0: 0.0
30: 4.2
60: 14.4
90: 21.7
120: 14.5
150: 4.1
180: 0.0
210: 4.1
240: 14.5
270: 21.7
300: 14.4
330: 4.2

**CC[C@@H](Cl)c1ccccc1**

C1-C2-C3-Cl4 angle (degrees): relative energy (kJ/mol)
0: 25.0
30: 12.3
60: 0.5
90: 8.7
120: 17.5
150: 6.2
180: 0.0
210: 13.5
240: 23.7
270: 10.1
300: 3.2
330: 16.2

**Br[C@H]1CC[C@@H](c2cccs2)CC1**

C4-C5-C6-C7 angle (degrees): relative energy (kJ/mol)
0: 1.7
30: 0.7
60: 2.6
90: 2.8
120: 2.5
150: 4.6
180: 4.3
210: 1.3
240: 0.0
270: 1.8
300: 4.8
330: 3.2